Distorted molecules, calculated positions (nm), relaxed positions (nm), forces (kJ/mol/nm, ±9) and work on the way back, half of force times distance (kJ/mol). Atoms in the order of the SMILES, hydrogens last

CC(C)CN(C=O)COC(F)(F)F:

atom	x (nm)	y (nm)	z (nm)	x0 (nm)	y0 (nm)	z0 (nm)	Fx (kJ/mol/nm)	Fy (kJ/mol/nm)	Fz (kJ/mol/nm)	work (kJ/mol)
C1	0.0213	0.2571	-0.1232	0.0269	0.2553	-0.1236	872	-28	-1320	2.7
C2	-0.0477	0.1363	-0.0625	-0.0480	0.1373	-0.0629	-2575	590	-2522	1.2
C3	-0.2027	0.1196	-0.1261	-0.1863	0.1225	-0.1248	5355	-4025	358	38.3
C4	0.0331	0.0134	-0.0835	0.0350	0.0107	-0.0816	3855	75	-824	2.8
N5	-0.0144	-0.0986	-0.0160	-0.0222	-0.1060	-0.0156	-4162	-6780	320	41.4
C6	-0.0794	-0.2066	-0.0876	-0.0830	-0.2045	-0.0885	-442	629	-5363	3.9
O7	-0.1038	-0.2011	-0.2235	-0.1024	-0.2002	-0.2077	1321	-371	7702	61.6
C8	-0.0024	-0.1337	0.1242	0.0030	-0.1257	0.1217	3626	2596	-3479	24.5
O9	0.1552	-0.1675	0.1286	0.1397	-0.1722	0.1373	-3460	194	3338	40.9
C10	0.1929	-0.1574	0.2580	0.1933	-0.1495	0.2577	3327	3114	-734	13.1
F11	0.2152	-0.0040	0.3000	0.2055	-0.0187	0.2843	-701	-3708	-1207	40.1
F12	0.3226	-0.2064	0.2528	0.3133	-0.2038	0.2616	-2438	509	1537	18.8
F13	0.1142	-0.1975	0.3590	0.1196	-0.2014	0.3569	1229	-241	-1731	5.6
H14	0.0404	0.2408	-0.2341	0.0406	0.2404	-0.2308	-97	-15	1206	2.0
H15	-0.0244	0.3556	-0.1195	-0.0289	0.3478	-0.1097	-716	-234	339	4.2
H16	0.1176	0.2723	-0.0745	0.1253	0.2678	-0.0784	213	-162	-125	1.4
H17	-0.0640	0.1481	0.0387	-0.0593	0.1554	0.0445	-41	451	2268	8.1
H18	-0.1749	0.1154	-0.2300	-0.1780	0.1053	-0.2322	-816	-369	-552	3.7
H19	-0.2476	0.0278	-0.0828	-0.2407	0.0384	-0.0821	208	527	-705	3.3
H20	-0.2535	0.1997	-0.1021	-0.2453	0.2127	-0.1089	-2535	3919	1056	11.5
H21	0.1436	0.0193	-0.0484	0.1360	0.0251	-0.0427	-1533	733	-162	7.5
H22	0.0541	-0.0189	-0.1891	0.0424	-0.0135	-0.1875	-956	491	688	7.5
H23	-0.1073	-0.3040	-0.0216	-0.1146	-0.2892	-0.0258	613	2330	-1529	18.2
H24	-0.0156	-0.0424	0.1718	-0.0081	-0.0326	0.1769	382	1495	1554	12.7
H25	-0.0660	-0.2029	0.1693	-0.0637	-0.2016	0.1617	-530	-1720	-112	-1.3

Sum of the work: 373.6 kJ/mol. Energy above the relaxed shape: 413.2 kJ/mol

CCS(=O)(=O)O:

atom	x (nm)	y (nm)	z (nm)	x0 (nm)	y0 (nm)	z0 (nm)	Fx (kJ/mol/nm)	Fy (kJ/mol/nm)	Fz (kJ/mol/nm)	work (kJ/mol)
C1	0.0877	-0.0753	0.0736	0.0869	-0.0843	0.0804	-21851	-10676	16471	112.8
C2	-0.0267	-0.0695	-0.0066	-0.0320	-0.0797	-0.0137	-5801	-3612	-2354	42.2
S3	-0.0902	0.0831	-0.0537	-0.0890	0.0844	-0.0451	-8480	4262	1356	3.5
O4	-0.1234	0.1579	0.0773	-0.1000	0.1561	0.0779	1664	-2242	-3918	20.3
O5	-0.2140	0.0810	-0.1565	-0.1972	0.0774	-0.1365	5564	-814	3861	86.8
O6	0.0223	0.1599	-0.1276	0.0349	0.1463	-0.1239	-2112	-3529	-4210	2.9
H7	0.0600	-0.0231	0.1764	0.0633	-0.0359	0.1747	925	-920	-1961	9.1
H8	0.1510	-0.0467	0.0422	0.1735	-0.0353	0.0363	24718	11843	-12166	381.5
H9	0.1143	-0.1791	0.0988	0.1135	-0.1879	0.1002	-497	209	-18	-0.7
H10	-0.0223	-0.1201	-0.1067	-0.0106	-0.1226	-0.1114	302	26	781	-0.1
H11	-0.1260	-0.1281	0.0500	-0.1192	-0.1303	0.0276	2566	1917	-1684	25.5
H12	0.0677	0.2111	-0.0730	0.0761	0.2119	-0.0665	3003	3537	3843	26.5

Sum of the work: 710.2 kJ/mol. Energy above the relaxed shape: 600.9 kJ/mol